Relaxed molecules, calculated positions (Å). Atoms in no particular order

| atom | x (Å) | y (Å) | z (Å) |
| --- | --- | --- | --- |
| H1 | 2.704 | 1.724 | -1.254 |
| H2 | -0.170 | 0.792 | -2.539 |
| C3 | 1.020 | 0.439 | -0.869 |
| H4 | 2.068 | 0.905 | -2.683 |
| C5 | 2.242 | 0.797 | 1.449 |
| C6 | 1.173 | 0.085 | 0.578 |
| H7 | 3.124 | 1.057 | 0.866 |
| C8 | -1.490 | 0.150 | -0.945 |
| C9 | 2.458 | -0.538 | 2.192 |
| H10 | 1.201 | -2.114 | 1.141 |
| C11 | -2.580 | 0.970 | -1.256 |
| C12 | -2.985 | -1.251 | 0.353 |
| C13 | -3.847 | 0.697 | -0.758 |
| C14 | -1.716 | -0.974 | -0.145 |
| H15 | 1.924 | 1.665 | 2.021 |
| C16 | -4.053 | -0.414 | 0.054 |
| H17 | 0.211 | 0.152 | 1.084 |
| H18 | 2.620 | -1.530 | 0.249 |
| H19 | 3.034 | 0.020 | -1.502 |
| H20 | -5.040 | -0.631 | 0.439 |
| C21 | 2.273 | 0.792 | -1.621 |
| H22 | -2.425 | 1.834 | -1.889 |
| H23 | 3.473 | -0.799 | 2.483 |
| H24 | -3.140 | -2.128 | 0.967 |
| H25 | -0.897 | -1.649 | 0.065 |
| H26 | -4.674 | 1.349 | -1.004 |
| C27 | 1.849 | -1.256 | 0.970 |
| C28 | -0.165 | 0.470 | -1.503 |
| H29 | 1.807 | -0.619 | 3.061 |

Bonds of each atom but hydrogen, with their lengths:
C3: C6 1.498, C21 1.503, C28 1.344
C5: C6 1.552, H7 1.089, C9 1.543, H15 1.087
C6: C3 1.498, C5 1.552, H17 1.089, C27 1.552
C8: C11 1.399, C14 1.398, C28 1.473
C9: C5 1.543, H23 1.088, C27 1.543, H29 1.089
C11: C8 1.399, C13 1.388, H22 1.082
C12: C14 1.391, C16 1.389, H24 1.082
C13: C11 1.388, C16 1.391, H26 1.081
C14: C8 1.398, C12 1.391, H25 1.082
C16: C12 1.389, C13 1.391, H20 1.081
C21: H1 1.090, C3 1.503, H4 1.087, H19 1.091
C27: C6 1.552, C9 1.543, H10 1.089, H18 1.091
C28: H2 1.085, C3 1.344, C8 1.473

Double bond: C3=C28
Aromatic bonds: C8:C11, C8:C14, C11:C13, C12:C14, C12:C16, C13:C16

SMILES: C/C(=C/c1ccccc1)C1CCC1

Atoms in the order of the SMILES: C21, C3, C28, C8, C11, C13, C16, C12, C14, C6, C5, C9, C27


| atom | x (Å) | y (Å) | z (Å) |
| --- | --- | --- | --- |
| C1 | -0.028 | 0.731 | 1.333 |
| H2 | 1.337 | 0.695 | -3.209 |
| H3 | 0.993 | 0.877 | 1.686 |
| N4 | 0.042 | -2.765 | 1.876 |
| N5 | -0.247 | -3.817 | 2.139 |
| C6 | -0.516 | -0.620 | 1.801 |
| O7 | -1.590 | -0.830 | 2.304 |
| H8 | 2.034 | 0.517 | -0.671 |
| C9 | 1.025 | 0.681 | -1.017 |
| N10 | 0.456 | -1.630 | 1.550 |
| H11 | -0.674 | 1.481 | 1.781 |
| S12 | -1.500 | 1.046 | -1.032 |
| C13 | -0.694 | 0.967 | -2.539 |
| C14 | -0.034 | 0.817 | -0.163 |
| C15 | 0.648 | 0.770 | -2.384 |
| H16 | -1.249 | 1.077 | -3.456 |

Bonds of each atom but hydrogen, with their lengths:
C1: H3 1.090, C6 1.511, H11 1.087, C14 1.498
N4: N5 1.122, N10 1.251
N5: N4 1.122
C6: C1 1.511, O7 1.204, N10 1.424
O7: C6 1.204
C9: H8 1.079, C14 1.367, C15 1.421
N10: N4 1.251, C6 1.424
S12: C13 1.711, C14 1.720
C13: S12 1.711, C15 1.365, H16 1.078
C14: C1 1.498, C9 1.367, S12 1.720
C15: H2 1.077, C9 1.421, C13 1.365

Double bonds: N4=N5, N4=N10, C6=O7
Aromatic bonds: C9:C14, C9:C15, S12:C13, S12:C14, C13:C15

SMILES: [N-]=[N+]=NC(=O)Cc1cccs1

Atoms in the order of the SMILES: N5, N4, N10, C6, O7, C1, C14, C9, C15, C13, S12


| atom | x (Å) | y (Å) | z (Å) |
| --- | --- | --- | --- |
| C1 | 0.120 | 1.491 | -0.874 |
| H2 | -0.849 | -1.677 | 1.518 |
| O3 | 1.530 | 1.479 | -0.620 |
| C4 | 0.794 | -0.743 | -0.535 |
| C5 | -0.418 | 0.162 | -0.365 |
| H6 | 0.822 | -1.194 | -1.528 |
| H7 | -1.701 | -0.522 | 2.555 |
| H8 | -0.315 | 2.328 | -0.336 |
| C9 | -1.457 | -0.769 | 1.527 |
| H10 | -0.043 | 1.606 | -1.946 |
| H11 | -2.379 | -0.957 | 0.970 |
| H12 | -1.291 | -0.170 | -0.934 |
| O13 | -0.764 | 0.339 | 0.991 |
| C14 | 1.966 | 0.211 | -0.421 |
| H15 | 0.874 | -1.533 | 0.204 |
| O16 | 3.112 | -0.050 | -0.209 |

Bonds of each atom but hydrogen, with their lengths:
C1: O3 1.433, C5 1.521, H8 1.086, H10 1.090
O3: C1 1.433, C14 1.356
C4: C5 1.522, H6 1.091, C14 1.515, H15 1.085
C5: C1 1.521, C4 1.522, H12 1.094, O13 1.411
C9: H2 1.093, H7 1.085, H11 1.093, O13 1.413
O13: C5 1.411, C9 1.413
C14: O3 1.356, C4 1.515, O16 1.194
O16: C14 1.194

Double bond: C14=O16

SMILES: CO[C@H]1COC(=O)C1

Atoms in the order of the SMILES: C9, O13, C5, C1, O3, C14, O16, C4


| atom | x (Å) | y (Å) | z (Å) |
| --- | --- | --- | --- |
| O1 | 0.100 | 1.304 | -1.284 |
| C2 | -1.190 | -0.392 | 1.485 |
| H3 | 1.038 | -1.236 | 0.228 |
| O4 | -2.417 | 0.988 | -0.066 |
| C5 | 0.136 | 0.348 | 1.405 |
| C6 | 1.929 | 0.017 | -2.076 |
| H7 | 1.973 | -1.072 | -2.111 |
| C8 | -2.047 | -0.337 | 0.228 |
| H9 | -0.088 | 1.403 | 1.235 |
| Cl10 | -0.904 | -2.128 | 1.871 |
| H11 | 1.649 | 0.413 | -3.047 |
| H12 | 0.615 | 0.275 | 2.380 |
| C13 | 1.102 | -0.150 | 0.338 |
| C14 | 0.946 | 0.469 | -1.030 |
| H15 | -1.659 | 1.395 | -0.504 |
| H16 | 2.135 | 0.042 | 0.643 |
| H17 | 2.925 | 0.372 | -1.811 |
| H18 | -2.959 | -0.906 | 0.401 |
| H19 | -1.517 | -0.808 | -0.606 |
| H20 | -1.766 | 0.000 | 2.319 |

Bonds of each atom but hydrogen, with their lengths:
O1: C14 1.216
C2: C5 1.521, C8 1.522, Cl10 1.801, H20 1.087
O4: C8 1.407, H15 0.965
C5: C2 1.521, H9 1.092, H12 1.089, C13 1.523
C6: H7 1.090, H11 1.085, C14 1.505, H17 1.090
C8: C2 1.522, O4 1.407, H18 1.089, H19 1.095
Cl10: C2 1.801
C13: H3 1.093, C5 1.523, C14 1.510, H16 1.094
C14: O1 1.216, C6 1.505, C13 1.510

Double bond: O1=C14

SMILES: CC(=O)CC[C@H](Cl)CO

Atoms in the order of the SMILES: C6, C14, O1, C13, C5, C2, Cl10, C8, O4


| atom | x (Å) | y (Å) | z (Å) |
| --- | --- | --- | --- |
| H1 | -1.873 | 2.909 | -0.725 |
| H2 | 0.442 | 2.472 | -0.897 |
| C3 | 0.796 | -0.105 | 0.204 |
| H4 | 1.493 | -2.695 | -0.781 |
| C5 | 1.927 | 0.031 | -0.805 |
| H6 | -0.841 | -0.270 | -1.192 |
| O7 | 2.963 | -0.561 | -0.840 |
| H8 | -0.236 | -2.456 | -0.999 |
| C9 | -0.391 | 0.497 | -0.557 |
| C10 | -2.132 | 2.308 | 0.138 |
| H11 | 0.278 | -2.674 | 2.456 |
| O12 | -1.094 | 2.192 | 1.119 |
| H13 | -3.124 | 2.460 | 0.540 |
| C14 | 0.595 | -1.492 | 0.741 |
| C15 | 0.544 | -2.616 | -0.252 |
| H16 | 0.508 | -0.863 | 2.752 |
| H17 | 1.045 | 0.573 | 1.026 |
| H18 | 0.343 | -3.561 | 0.249 |
| O19 | 1.600 | 0.976 | -1.721 |
| H20 | -0.188 | 1.711 | -2.381 |
| H21 | -1.967 | 0.280 | 0.944 |
| C22 | 0.308 | 1.532 | -1.432 |
| C23 | -1.450 | 1.035 | 0.361 |
| C24 | 0.449 | -1.686 | 2.053 |

Bonds of each atom but hydrogen, with their lengths:
C3: C5 1.522, C9 1.533, C14 1.501, H17 1.094
C5: C3 1.522, O7 1.194, O19 1.356
O7: C5 1.194
C9: C3 1.533, H6 1.093, C22 1.525, C23 1.501
C10: H1 1.083, O12 1.433, H13 1.081, C23 1.461
O12: C10 1.433, C23 1.428
C14: C3 1.501, C15 1.501, C24 1.334
C15: H4 1.089, H8 1.092, C14 1.501, H18 1.088
O19: C5 1.356, C22 1.436
C22: H2 1.090, C9 1.525, O19 1.436, H20 1.086
C23: C9 1.501, C10 1.461, O12 1.428, H21 1.085
C24: H11 1.081, C14 1.334, H16 1.081

Double bonds: C5=O7, C14=C24

SMILES: C=C(C)[C@H]1C(=O)OC[C@@H]1[C@@H]1CO1

Atoms in the order of the SMILES: C24, C14, C15, C3, C5, O7, O19, C22, C9, C23, C10, O12


| atom | x (Å) | y (Å) | z (Å) |
| --- | --- | --- | --- |
| H1 | -0.837 | -3.941 | -1.291 |
| C2 | -0.345 | 2.532 | -0.595 |
| H3 | 1.412 | 2.786 | 0.640 |
| C4 | 0.588 | 4.659 | 0.042 |
| C5 | 0.249 | -3.994 | 0.556 |
| H6 | -0.394 | 6.426 | -0.688 |
| H7 | -0.806 | -1.505 | -1.499 |
| H8 | -2.104 | 5.121 | -1.930 |
| C9 | 0.278 | -1.174 | 0.333 |
| H10 | 1.240 | -5.895 | 0.710 |
| C11 | -0.354 | -3.349 | -0.524 |
| C12 | -0.387 | 5.346 | -0.672 |
| H13 | -0.273 | -5.796 | 1.601 |
| C14 | 0.893 | -1.823 | 1.409 |
| C15 | -0.381 | 1.068 | -0.563 |
| H16 | -1.061 | 0.612 | -1.273 |
| C17 | -1.316 | 3.219 | -1.329 |
| C18 | -0.340 | -1.967 | -0.639 |
| C19 | -1.340 | 4.608 | -1.363 |
| C20 | 0.626 | 3.276 | 0.087 |
| H21 | 1.356 | -3.679 | 2.368 |
| H22 | -2.065 | 2.656 | -1.870 |
| C23 | 0.876 | -3.206 | 1.521 |
| C24 | 0.228 | -5.491 | 0.682 |
| Br25 | 1.908 | 5.643 | 0.971 |
| H26 | 1.383 | -1.230 | 2.171 |
| H27 | -0.295 | -5.947 | -0.156 |
| H28 | 0.950 | 0.754 | 1.023 |
| C29 | 0.312 | 0.288 | 0.280 |

Bonds of each atom but hydrogen, with their lengths:
C2: C15 1.465, C17 1.398, C20 1.401
C4: C12 1.390, C20 1.384, Br25 1.890
C5: C11 1.395, C23 1.395, C24 1.502
C9: C14 1.399, C18 1.398, C29 1.463
C11: H1 1.083, C5 1.395, C18 1.387
C12: C4 1.390, H6 1.080, C19 1.389
C14: C9 1.399, C23 1.388, H26 1.083
C15: C2 1.465, H16 1.084, C29 1.341
C17: C2 1.398, C19 1.390, H22 1.082
C18: H7 1.082, C9 1.398, C11 1.387
C19: H8 1.081, C12 1.389, C17 1.390
C20: C2 1.401, H3 1.079, C4 1.384
C23: C5 1.395, C14 1.388, H21 1.082
C24: C5 1.502, H10 1.090, H13 1.090, H27 1.088
Br25: C4 1.890
C29: C9 1.463, C15 1.341, H28 1.085

Double bond: C15=C29
Aromatic bonds: C2:C17, C2:C20, C4:C12, C4:C20, C5:C11, C5:C23, C9:C14, C9:C18, C11:C18, C12:C19, C14:C23, C17:C19

SMILES: Cc1ccc(/C=C/c2cccc(Br)c2)cc1

Atoms in the order of the SMILES: C24, C5, C23, C14, C9, C29, C15, C2, C17, C19, C12, C4, Br25, C20, C18, C11


| atom | x (Å) | y (Å) | z (Å) |
| --- | --- | --- | --- |
| H1 | 0.152 | -1.547 | -1.434 |
| Br2 | -1.328 | -0.138 | 1.843 |
| O3 | -0.414 | -1.046 | -0.834 |
| F4 | 0.325 | 1.745 | 1.020 |
| O5 | 1.456 | 0.210 | -0.651 |
| N6 | -0.517 | 0.812 | 0.429 |
| C7 | 0.326 | -0.037 | -0.374 |

Bonds of each atom but hydrogen, with their lengths:
Br2: N6 1.887
O3: H1 0.965, C7 1.333
F4: N6 1.389
O5: C7 1.189
N6: Br2 1.887, F4 1.389, C7 1.441
C7: O3 1.333, O5 1.189, N6 1.441

Double bond: O5=C7

SMILES: O=C(O)N(F)Br

Atoms in the order of the SMILES: O5, C7, O3, N6, F4, Br2


| atom | x (Å) | y (Å) | z (Å) |
| --- | --- | --- | --- |
| H1 | 1.822 | 2.176 | 3.061 |
| H2 | -0.376 | 2.452 | 0.025 |
| H3 | 3.478 | 1.318 | 1.501 |
| F4 | -1.772 | 0.343 | 3.320 |
| C5 | -0.551 | 0.922 | -1.416 |
| C6 | -0.500 | -1.583 | -1.047 |
| H7 | -0.899 | -2.211 | -4.769 |
| H8 | -0.822 | 0.113 | -3.943 |
| H9 | -0.479 | -3.723 | -0.980 |
| H10 | 2.148 | 0.471 | 0.531 |
| C11 | 2.431 | 1.085 | 1.373 |
| C12 | -0.400 | 1.387 | -0.169 |
| C13 | -0.594 | -0.461 | -1.877 |
| C14 | -0.394 | 0.388 | 3.264 |
| N15 | -0.692 | -3.090 | -2.921 |
| H16 | -0.020 | -0.624 | 3.114 |
| H17 | -0.516 | 2.208 | 2.178 |
| C18 | 1.523 | 1.554 | 2.224 |
| H19 | -0.653 | 1.684 | -2.177 |
| H20 | -0.396 | -1.477 | 0.020 |
| O21 | -0.286 | 0.593 | 0.923 |
| C22 | -0.741 | -0.710 | -3.246 |
| C23 | -0.785 | -2.015 | -3.710 |
| H24 | -0.028 | 0.783 | 4.212 |
| C25 | 0.051 | 1.272 | 2.124 |
| C26 | -0.552 | -2.850 | -1.615 |

Bonds of each atom but hydrogen, with their lengths:
F4: C14 1.380
C5: C12 1.339, C13 1.458, H19 1.082
C6: C13 1.399, H20 1.077, C26 1.389
C11: H3 1.080, H10 1.080, C18 1.330
C12: H2 1.083, C5 1.339, O21 1.355
C13: C5 1.458, C6 1.399, C22 1.399
C14: F4 1.380, H16 1.089, H24 1.090, C25 1.510
N15: C23 1.337, C26 1.335
C18: H1 1.085, C11 1.330, C25 1.502
O21: C12 1.355, C25 1.420
C22: H8 1.082, C13 1.399, C23 1.386
C23: H7 1.083, N15 1.337, C22 1.386
C25: C14 1.510, H17 1.096, C18 1.502, O21 1.420
C26: C6 1.389, H9 1.082, N15 1.335

Double bonds: C5=C12, C11=C18
Aromatic bonds: C6:C13, C6:C26, C13:C22, N15:C23, N15:C26, C22:C23

SMILES: C=C[C@H](CF)O/C=C\c1ccncc1

Atoms in the order of the SMILES: C11, C18, C25, C14, F4, O21, C12, C5, C13, C6, C26, N15, C23, C22